Geometry and vibrations, computed (isolated molecules, Å, at the energy minimum)

CC[P@@](C)[C@@H]1CC[C@@H]2CCC[C@H]21, C11H21P:

Harmonic vibrations (cm^-1): 38, 65, 76, 93, 104, 152, 186, 197, 210, 228, 261, 286, 301, 357, 428, 474, 548, 590, 643, 667, 720, 744, 750, 771, 845, 862, 882, 895, 904, 931, 939, 967, 985, 990, 997, 1013, 1026, 1058, 1072, 1093, 1128, 1140, 1158, 1168, 1207, 1233, 1254, 1264, 1272, 1274, 1284, 1287, 1303, 1317, 1318, 1322, 1326, 1332, 1360, 1396, 1406, 1414, 1463, 1473, 1477, 1489, 1491, 1501, 1507, 1510, 1512, 1518, 2971, 2984, 2996, 3016, 3020, 3036, 3037, 3038, 3041, 3047, 3063, 3079, 3086, 3090, 3100, 3107, 3108, 3112, 3115, 3116, 3127
Zero-point energy: 188.3 kcal/mol
Entropy at 298.15 K (vibrations below 60 cm^-1 counted as 60): 487.0 J/(mol K)
Rotational constants (GHz): 1.366, 0.517, 0.396

33
CC[P@@](C)[C@@H]1CC[C@@H]2CCC[C@H]21
C 1.79 -0.18 1.38
H -2.28 1.42 -0.71
C -2.36 0.38 -1.03
H 3.68 0.27 0.34
C 0.45 -0.52 0.76
H 0.15 1.40 -0.16
H 2.97 -1.31 -0.00
H 0.51 -1.57 0.43
H 0.48 1.17 -3.40
H 0.27 -0.42 4.01
C -0.50 -0.45 1.95
H -1.43 -0.99 1.81
C 0.36 -1.03 3.11
H 1.98 -0.28 -1.86
H -2.50 -0.22 -0.12
C -0.52 1.23 -2.97
H -4.48 0.47 -1.47
H -3.63 -0.85 -2.28
H -0.76 0.60 2.15
H 2.23 1.33 -1.23
H -1.24 1.16 -3.78
H -3.45 0.80 -2.86
H -0.63 2.20 -2.47
C 2.74 -0.26 0.20
C 1.83 -1.08 2.61
H 1.73 0.87 1.72
C 1.89 0.33 -0.96
H 0.01 -2.03 3.38
C 0.41 0.38 -0.47
H 2.10 -2.09 2.31
H 2.54 -0.76 3.37
P -0.77 -0.16 -1.79
C -3.55 0.19 -1.96

CC[P@@](C)[C@@H]1CC[C@H]2CCC[C@@H]21, C11H21P:

Harmonic vibrations (cm^-1): 52, 61, 81, 107, 117, 160, 192, 202, 209, 231, 273, 298, 315, 361, 400, 513, 572, 613, 662, 668, 701, 725, 749, 772, 844, 849, 882, 892, 903, 922, 936, 964, 983, 994, 998, 1016, 1027, 1048, 1061, 1103, 1130, 1142, 1147, 1175, 1210, 1219, 1258, 1266, 1272, 1278, 1283, 1296, 1301, 1316, 1321, 1322, 1328, 1342, 1368, 1388, 1409, 1414, 1465, 1474, 1478, 1490, 1492, 1502, 1507, 1509, 1512, 1519, 2970, 2994, 3018, 3021, 3025, 3035, 3036, 3037, 3039, 3041, 3062, 3086, 3088, 3092, 3098, 3102, 3110, 3112, 3114, 3116, 3130
Zero-point energy: 188.6 kcal/mol
Entropy at 298.15 K (vibrations below 60 cm^-1 counted as 60): 482.2 J/(mol K)
Rotational constants (GHz): 1.307, 0.566, 0.427

33
CC[P@@](C)[C@@H]1CC[C@H]2CCC[C@@H]21
C 0.92 -1.07 2.87
H 0.55 0.78 1.76
H -0.66 -3.31 -0.11
H 1.86 -1.56 3.13
C 0.52 -0.98 0.51
H 1.77 4.20 -1.06
H -2.31 -2.77 0.21
H -1.40 2.46 -2.78
C 1.12 -0.14 1.63
H -1.03 -1.98 -2.10
H 1.55 1.81 -1.82
H 0.25 3.97 -1.91
H 1.59 1.92 -0.07
H 0.61 -0.49 3.74
H 0.77 -0.54 -1.62
H 1.21 -1.81 0.30
H -1.40 -0.77 1.38
H -0.36 1.09 -3.26
C 1.00 2.17 -0.95
H -2.12 -0.91 -1.24
C -0.00 -0.47 -0.85
H -2.04 0.82 -2.74
C -1.28 -2.43 0.04
C -0.70 -1.59 1.17
H 0.33 -3.10 2.30
C 0.81 3.69 -1.02
H -0.90 -2.27 3.25
C -0.15 -2.13 2.47
H 0.26 4.05 -0.16
P -0.60 1.27 -0.81
H 2.16 0.12 1.48
C -1.18 -1.46 -1.16
C -1.15 1.42 -2.57

CC[P@@](C)[C@@H]1CC[C@@H]2CCCC[C@@H]21, C12H23P:

Harmonic vibrations (cm^-1): 42, 65, 78, 105, 120, 166, 185, 196, 212, 215, 265, 292, 308, 310, 358, 376, 445, 463, 588, 600, 613, 666, 721, 748, 779, 805, 812, 838, 870, 882, 889, 906, 915, 938, 960, 986, 997, 1019, 1025, 1039, 1051, 1062, 1064, 1092, 1109, 1124, 1161, 1184, 1205, 1236, 1263, 1271, 1274, 1280, 1284, 1291, 1308, 1309, 1319, 1339, 1349, 1354, 1373, 1376, 1388, 1402, 1407, 1414, 1463, 1473, 1477, 1486, 1488, 1492, 1497, 1506, 1507, 1512, 1518, 2989, 3010, 3013, 3014, 3020, 3020, 3025, 3027, 3034, 3038, 3040, 3058, 3061, 3068, 3071, 3073, 3079, 3087, 3107, 3108, 3111, 3115, 3127
Zero-point energy: 207.0 kcal/mol
Entropy at 298.15 K (vibrations below 60 cm^-1 counted as 60): 497.2 J/(mol K)
Rotational constants (GHz): 1.295, 0.421, 0.356

36
CC[P@@](C)[C@@H]1CC[C@@H]2CCCC[C@@H]21
H 2.33 -4.29 -1.21
H 2.20 -1.79 -1.46
H 0.74 1.23 1.96
C -2.36 1.99 -1.04
H 3.34 -3.51 -0.00
C 2.31 -3.65 -0.34
H 0.64 -2.47 -1.02
C 1.66 -2.31 -0.66
H -0.31 2.02 -1.65
H 1.53 0.53 -0.87
H -3.17 -0.63 -0.88
H -4.32 1.50 -0.29
C -0.56 0.23 -0.52
H -2.62 1.62 -2.03
H -2.53 3.07 -1.06
H 1.84 2.07 0.88
H -1.04 2.53 1.24
C -1.53 -0.39 0.49
H -0.62 -0.34 -1.45
H 0.03 3.44 0.19
H -1.36 0.05 1.48
H -3.14 1.79 0.97
C 3.30 -0.69 0.95
H -1.32 -1.45 0.60
H -3.65 -0.63 0.81
H 3.91 -1.53 1.28
C -0.29 2.43 0.45
C -0.89 1.71 -0.77
P 1.54 -1.20 0.81
C 0.88 0.31 -0.01
H 3.39 0.11 1.69
C -2.98 -0.16 0.09
C -3.28 1.33 -0.01
C 0.88 1.54 0.93
H 1.77 -4.16 0.45
H 3.69 -0.33 -0.01

CC[P@@](C)[C@@H]1CC[C@@H]2c3cnnnc3CN[C@H]2C1, C13H21N4P:

Harmonic vibrations (cm^-1): 15, 32, 54, 69, 105, 126, 168, 185, 188, 197, 218, 243, 261, 282, 300, 320, 342, 358, 404, 407, 423, 448, 481, 493, 542, 592, 661, 668, 675, 716, 741, 751, 763, 794, 815, 825, 870, 884, 894, 897, 933, 952, 964, 971, 987, 996, 1002, 1028, 1055, 1070, 1087, 1096, 1104, 1105, 1143, 1165, 1176, 1195, 1222, 1237, 1249, 1261, 1271, 1281, 1286, 1305, 1319, 1323, 1326, 1344, 1352, 1364, 1375, 1381, 1394, 1409, 1416, 1425, 1463, 1472, 1474, 1478, 1489, 1493, 1495, 1505, 1507, 1514, 1575, 1606, 2970, 2996, 3006, 3015, 3018, 3020, 3022, 3034, 3038, 3040, 3078, 3082, 3085, 3096, 3110, 3113, 3116, 3119, 3132, 3189, 3499
Zero-point energy: 209.6 kcal/mol
Entropy at 298.15 K (vibrations below 60 cm^-1 counted as 60): 554.8 J/(mol K)
Rotational constants (GHz): 0.800, 0.203, 0.186

39
CC[P@@](C)[C@@H]1CC[C@@H]2c3cnnnc3CN[C@H]2C1
H -0.23 -0.03 -1.91
C 1.77 -2.43 1.62
C -1.28 1.25 -0.54
H -2.29 1.30 -0.11
C -1.55 -1.23 -0.69
H 1.72 -4.04 -0.91
H -1.00 -2.29 1.10
H 1.08 -3.15 2.08
H 0.01 4.30 1.41
H 1.81 -1.56 2.27
H 3.56 -3.31 2.48
C -0.31 3.58 -0.57
C -0.65 -0.19 1.41
P 1.10 -1.88 -0.01
N -1.16 4.08 -3.06
H -1.52 -2.10 -1.35
H 3.86 -2.32 1.05
N -0.49 4.99 -2.38
H 0.71 0.96 0.22
H -1.96 2.20 -3.13
H 0.31 -3.40 -1.74
C 0.77 -3.52 -0.76
C -1.41 2.90 -2.50
H 1.32 3.34 0.76
H -1.94 0.15 -2.29
H -1.20 2.41 1.87
H 3.17 -3.93 0.89
H -1.66 -0.08 1.83
C -0.30 1.07 0.63
C -1.23 0.04 -1.47
C -0.63 -1.44 0.52
H 0.12 -4.13 -0.13
C 0.23 3.40 0.83
N -0.27 2.23 1.51
N -0.06 4.76 -1.16
H 0.03 -0.29 2.26
C 3.17 -3.03 1.50
H -2.58 -1.16 -0.32
C -1.00 2.57 -1.22

CC[P@@](C)[C@@H]1CC[C@H]2c3cnnnc3CN[C@H]2C1, C13H21N4P:

Harmonic vibrations (cm^-1): 30, 39, 64, 69, 91, 120, 153, 174, 190, 208, 216, 238, 258, 273, 292, 306, 317, 343, 372, 415, 428, 445, 479, 533, 555, 643, 653, 667, 696, 722, 747, 751, 784, 791, 806, 842, 851, 884, 895, 898, 908, 938, 960, 976, 988, 995, 1010, 1028, 1041, 1056, 1064, 1083, 1101, 1114, 1127, 1160, 1180, 1212, 1223, 1241, 1248, 1259, 1271, 1275, 1285, 1303, 1318, 1321, 1336, 1346, 1357, 1366, 1372, 1386, 1393, 1401, 1416, 1420, 1462, 1472, 1474, 1478, 1482, 1489, 1496, 1500, 1508, 1514, 1585, 1607, 2981, 3012, 3016, 3017, 3020, 3022, 3023, 3031, 3035, 3040, 3071, 3080, 3085, 3098, 3111, 3113, 3115, 3118, 3132, 3169, 3528
Zero-point energy: 209.6 kcal/mol
Entropy at 298.15 K (vibrations below 60 cm^-1 counted as 60): 558.1 J/(mol K)
Rotational constants (GHz): 1.130, 0.171, 0.157

39
CC[P@@](C)[C@@H]1CC[C@H]2c3cnnnc3CN[C@H]2C1
H 0.34 -0.07 1.90
C -0.60 1.26 3.11
C 1.88 -2.26 -2.48
N -4.04 0.69 4.22
C -2.07 0.91 3.04
H -1.17 -1.46 1.00
N -4.70 0.38 3.11
H -4.64 0.08 1.09
H 2.63 -2.48 -3.24
C -0.59 1.29 0.69
C 3.17 0.13 -1.82
P 1.54 -0.46 -2.46
C -1.91 0.51 0.56
N 0.14 0.92 1.91
C 4.28 0.01 -2.86
C -4.04 0.33 1.95
H 4.02 0.55 -3.77
H 1.22 1.64 -0.36
H 5.21 0.43 -2.48
C -1.66 -0.95 0.17
H 1.10 -0.84 -0.11
H 3.05 1.18 -1.54
H 4.46 -1.03 -3.13
N -2.75 0.96 4.19
C 0.53 -0.35 -0.91
H -0.16 0.77 3.97
H -0.83 2.35 0.80
H 3.42 -0.42 -0.91
C -0.81 -1.07 -1.09
C -2.68 0.59 1.84
H 0.98 -2.81 -2.75
H -0.65 -2.12 -1.32
H -0.52 2.34 3.28
H -0.21 1.60 -1.39
C 0.28 1.12 -0.54
H 2.25 -2.62 -1.52
H -2.62 -1.46 0.03
H -1.34 -0.62 -1.93
H -2.51 0.97 -0.24

CC[P@@](C)[C@H]1CC[C@@H]2c3cnnnc3CN[C@@H]2C1, C13H21N4P:

Harmonic vibrations (cm^-1): 32, 39, 59, 79, 90, 110, 164, 173, 192, 202, 214, 242, 257, 276, 286, 303, 320, 351, 372, 414, 428, 445, 479, 533, 555, 644, 653, 667, 698, 718, 749, 752, 784, 792, 807, 842, 860, 882, 892, 901, 905, 938, 959, 976, 984, 998, 1011, 1028, 1041, 1056, 1064, 1083, 1101, 1115, 1126, 1160, 1181, 1212, 1223, 1241, 1248, 1259, 1271, 1273, 1285, 1303, 1315, 1324, 1336, 1347, 1357, 1366, 1372, 1386, 1393, 1401, 1416, 1420, 1463, 1471, 1474, 1478, 1481, 1489, 1496, 1500, 1507, 1513, 1585, 1607, 2981, 3012, 3015, 3016, 3020, 3023, 3024, 3030, 3035, 3040, 3070, 3076, 3087, 3096, 3112, 3114, 3115, 3119, 3133, 3169, 3521
Zero-point energy: 209.6 kcal/mol
Entropy at 298.15 K (vibrations below 60 cm^-1 counted as 60): 557.8 J/(mol K)
Rotational constants (GHz): 1.122, 0.169, 0.157

39
CC[P@@](C)[C@H]1CC[C@@H]2c3cnnnc3CN[C@@H]2C1
H 1.04 1.69 -1.05
H -3.43 -0.20 -3.19
H 0.45 2.00 5.55
C -1.58 -1.17 -2.64
N -3.32 -2.07 -4.02
H -1.21 1.94 0.12
C 0.41 1.46 3.45
C -2.81 -1.09 -3.27
C -0.91 -2.37 -2.87
N 0.85 -1.68 -1.26
H 0.40 -1.93 -0.39
H 2.02 2.10 4.77
P 1.17 1.95 1.84
C 0.95 2.27 4.62
H 0.81 3.34 4.45
C 0.46 -2.62 -2.30
C 0.51 -0.30 -1.62
C -1.00 -0.10 -1.77
C -1.08 0.94 0.53
H -1.18 0.87 -2.25
H -2.77 0.11 -0.55
H 3.43 1.33 1.17
H 1.19 -2.55 -3.12
H 0.98 -0.13 -2.60
H 0.51 -3.64 -1.92
C 1.11 0.69 -0.63
H -1.63 -1.08 0.04
H 2.77 0.15 2.32
H 2.17 0.45 -0.53
H -1.61 0.92 1.49
H 0.57 0.39 3.62
C -1.70 -0.09 -0.41
C 2.83 1.21 2.07
H 0.55 -0.30 1.21
H -0.67 1.62 3.37
H 3.35 1.73 2.88
C 0.41 0.68 0.73
N -1.43 -3.34 -3.63
N -2.62 -3.18 -4.18